Calculated forces (±0.9 kJ/mol/Å), one bond to hydrogen stretched or pressed. Atoms in the order of the SMILES, hydrogens last

| molecule | bond | relaxed length (Å) | length (Å) | force on H, away from its neighbour (kJ/mol/Å) | energy above the relaxed shape (kJ/mol) |
| --- | --- | --- | --- | --- | --- |
| CN(C)[C@@H]1O[C@@H]1[C@@H]1CO1 | C3–H14 | 1.100 | 1.210 | -233.9 | 14.3 |
| COc1ccc(/C=C/C=C\NC(C)=O)cc1 | C4–H20 | 1.082 | 1.189 | -270.1 | 16.1 |
| F/C=C/C=N\C1CC1 | C8–H15 | 1.078 | 1.402 | -463.3 | 101.4 |
| OCC/C=C\COO | C2–H11 | 1.093 | 1.313 | -360.6 | 48.7 |
| O=C(CCl)CCC(=O)[N+](=O)[O-] | C6–H17 | 1.088 | 0.957 | 625.8 | 36.0 |
| O=C=C(CCc1ccccc1)OC(F)(F)F | C7–H21 | 1.083 | 1.192 | -264.6 | 15.8 |
| Cc1ccc(/C=C(\Br)C2CC2)cc1 | C13–H26 | 1.084 | 0.997 | 367.5 | 14.5 |